**Bonds broken and formed (computed, gas phase, 298.15 K, bond dissociation enthalpies in kcal/mol, ±0.5 kcal/mol)**

C=CCCC(=O)C(=O)O + S -> C=CCCS + O=CC(=O)O
Broken: C-C in C=CCCC(=O)C(=O)O 88.3, S-H in S 90.9
Formed: C-S in C=CCCS 75.4, C-H in O=CC(=O)O 91.2
ΔH = 179.2 - 166.6 = 12.6 kcal/mol

CC1CC(C(C)C)CO1 + OO -> CO + CC(C)C1COC(O)C1
Broken: C-C in CC1CC(C(C)C)CO1 85.9, O-O in OO 50.1
Formed: C-O in CO 91.8, C-O in CC(C)C1COC(O)C1 98.7
ΔH = 136.0 - 190.5 = -54.5 kcal/mol

C=CCC(=O)NCBr + ClCl -> O=C(CCl)NCBr + C=CCl
Broken: C-C in C=CCC(=O)NCBr 95.0, Cl-Cl in ClCl 57.8
Formed: C-Cl in O=C(CCl)NCBr 79.3, C-Cl in C=CCl 94.6
ΔH = 152.8 - 173.9 = -21.1 kcal/mol

CONc1nc[nH]n1 + S -> CS + ONc1nc[nH]n1
Broken: C-O in CONc1nc[nH]n1 55.0, S-H in S 90.9
Formed: C-S in CS 74.4, O-H in ONc1nc[nH]n1 75.4
ΔH = 145.9 - 149.8 = -3.9 kcal/mol